Computed bond lengths and angles of CC(C)(C)[C@]1(C(=O)O)C[C@@H](/C=N\O)CO1 (gas phase, atoms numbered as in the SMILES, hydrogens last):

bond: length (Å)
C1-C2: 1.529
C2-C3: 1.529
C2-C4: 1.530
C2-C5: 1.554
C5-C6: 1.539
C6=O7: 1.202
C6-O8: 1.336
C5-C9: 1.534
C9-C10: 1.528
C10-C11: 1.501
C11=N12: 1.276
N12-O13: 1.406
C10-C14: 1.527
C14-O15: 1.432
O15-C5: 1.442

angle: value (degrees)
C1-C2-C3: 109.3
C1-C2-C4: 109.3
C1-C2-C5: 110.8
C3-C2-C4: 108.4
C3-C2-C5: 109.4
C4-C2-C5: 109.6
C2-C5-C6: 110.0
C2-C5-C9: 115.1
C2-C5-O15: 109.2
C6-C5-C9: 109.6
C6-C5-O15: 106.8
C9-C5-O15: 105.9
C5-C6-O7: 123.1
C5-C6-O8: 114.8